## Conformers (computed, isolated molecules, atoms numbered as in the SMILES, hydrogens last, machine-learned potential, ±0.4 kJ/mol)

### CC[C@@](C)([C@@H](N)NO)[C@@]1(C(=O)O)Cc2[nH]ccc2[C@H]2CC[C@H]21

conformer  shape                                                                                                                                                     relative energy (kJ/mol)
1          C1-C2-C3-C4 -173°; C2-C3-C5-N6 -171°; C3-C5-N6-H32 68°; C3-C5-N7-O8 -180°; C5-N7-O8-H35 -124°                                                             0.00
2          C1-C2-C3-C4 -45°; C2-C3-C5-N6 72°; C3-C5-N6-H32 57°; C3-C5-N7-O8 166°; C5-N7-O8-H35 59°; hydrogen bond N6-H···O11 2.15 Å; hydrogen bond O8-H···N6 2.19 Å  9.44
3          C1-C2-C3-C4 -55°; C2-C3-C5-N6 -75°; C3-C5-N6-H32 -168°; C3-C5-N7-O8 163°; C5-N7-O8-H35 126°                                                               10.38
4          C1-C2-C3-C4 172°; C2-C3-C5-N6 58°; C3-C5-N6-H32 175°; C3-C5-N7-O8 169°; C5-N7-O8-H35 -122°                                                                17.93
5          C1-C2-C3-C4 -49°; C2-C3-C5-N6 63°; C3-C5-N6-H32 -171°; C3-C5-N7-O8 162°; C5-N7-O8-H35 -56°                                                                19.59

### CC[C@@](C)([C@H](N)NO)[C@@]1(C(=O)O)Cc2[nH]ccc2[C@@H]2CC[C@@H]21

conformer  shape                                                                                                                                                          relative energy (kJ/mol)
1          C1-C2-C3-C4 -53°; C2-C3-C5-N6 38°; C3-C5-N6-H32 -78°; C3-C5-N7-O8 -167°; C5-N7-O8-H35 -124°                                                                    0.00
2          C1-C2-C3-C4 -71°; C2-C3-C5-N6 -174°; C3-C5-N6-H32 160°; C3-C5-N7-O8 -159°; C5-N7-O8-H35 -121°                                                                  0.15
3          C1-C2-C3-C4 72°; C2-C3-C5-N6 -63°; C3-C5-N6-H32 160°; C3-C5-N7-O8 82°; C5-N7-O8-H35 -107°; hydrogen bond O8-H···O11 1.86 Å                                     2.77
4          C1-C2-C3-C4 -158°; C2-C3-C5-N6 -152°; C3-C5-N6-H32 85°; C3-C5-N7-O8 -171°; C5-N7-O8-H35 -45°; hydrogen bond N6-H···O11 2.30 Å; hydrogen bond O8-H···N6 2.09 Å  3.26
5          C1-C2-C3-C4 -156°; C2-C3-C5-N6 -49°; C3-C5-N6-H32 136°; C3-C5-N7-O8 86°; C5-N7-O8-H35 35°; hydrogen bond O8-H···N6 1.94 Å                                      6.81

### O=Cc1cc(S[C@@H](C=O)C2CCCC2)oc1O

conformer  shape                                                                                                                        relative energy (kJ/mol)
1          O1-C2-C3-C4 -180°; C4-C5-S6-C7 92°; C5-S6-C7-C8 -70°; S6-C7-C8-O9 107°; S6-C7-C10-C11 175°; hydrogen bond O17-H···O1 1.81 Å  0.00
2          O1-C2-C3-C4 -180°; C4-C5-S6-C7 90°; C5-S6-C7-C8 -71°; S6-C7-C8-O9 107°; S6-C7-C10-C11 175°; hydrogen bond O17-H···O1 1.82 Å  0.05
3          O1-C2-C3-C4 179°; C4-C5-S6-C7 -103°; C5-S6-C7-C8 68°; S6-C7-C8-O9 -106°; S6-C7-C10-C11 65°; hydrogen bond O17-H···O1 1.81 Å  3.51
4          O1-C2-C3-C4 -179°; C4-C5-S6-C7 112°; C5-S6-C7-C8 90°; S6-C7-C8-O9 128°; S6-C7-C10-C11 68°; hydrogen bond O17-H···O1 1.82 Å   11.20
5          O1-C2-C3-C4 -179°; C4-C5-S6-C7 101°; C5-S6-C7-C8 65°; S6-C7-C8-O9 -126°; S6-C7-C10-C11 61°; hydrogen bond O17-H···O1 1.82 Å  11.38

### Cc1[nH]c(NN)nc1NN

conformer  shape                                                                         relative energy (kJ/mol)
1          N3-C4-N5-N6 -31°; C4-N5-N6-H16 150°; N7-C8-N9-N10 49°; C8-N9-N10-H19 83°      0.00
2          N3-C4-N5-N6 -174°; C4-N5-N6-H16 -90°; N7-C8-N9-N10 51°; C8-N9-N10-H19 83°     2.51
3          N3-C4-N5-N6 -176°; C4-N5-N6-H16 -90°; N7-C8-N9-N10 -52°; C8-N9-N10-H19 84°    8.49
4          N3-C4-N5-N6 30°; C4-N5-N6-H16 91°; N7-C8-N9-N10 -32°; C8-N9-N10-H19 87°       9.69
5          N3-C4-N5-N6 177°; C4-N5-N6-H16 -25°; N7-C8-N9-N10 -141°; C8-N9-N10-H19 -159°  10.51